One bond to hydrogen stretched or pressed: calculated positions (Å) and forces (kcal/mol/Å, ±0.2); atoms in the order of the SMILES, hydrogens last

molecule,bond,relaxed length (Å),length (Å),"force on H, away from its neighbour (kcal/mol/Å)",energy above the relaxed shape (kcal/mol)
CC/C(=N/C)C1CC1,C7–H19,1.078,0.948,155.7,8.9
C[C@H]1C=C[C@H](S)C=C1,C1–H11,1.089,1.198,-60.7,3.6
NC[C@H]1CC[C@H](c2ccco2)CC1,C5–H22,1.092,0.961,143.6,8.2
C=CC/C(=N/O)[Si](C)(C)C,C9–H22,1.092,1.420,-102.6,22.8

# CC/C(=N/C)C1CC1

atom x y z Fx Fy Fz
C1 -2.286 0.900 0.022 -0.6 -0.1 0.7
C2 -0.858 1.319 0.364 0.5 -0.1 -0.1
C3 0.149 0.475 -0.372 0.0 -0.6 0.4
N4 0.600 0.935 -1.474 0.1 0.0 -0.3
C5 1.562 0.139 -2.223 -0.8 0.0 -0.5
C6 0.540 -0.841 0.206 1.8 -1.2 -0.5
C7 -0.145 -1.430 1.413 113.3 -77.3 -62.1
C8 1.232 -0.869 1.556 1.0 -1.6 -1.4
H9 -2.460 1.021 -1.046 0.0 0.1 -0.4
H10 -2.469 -0.145 0.275 0.1 0.1 0.0
H11 -3.011 1.510 0.559 0.3 -0.2 -0.1
H12 -0.694 2.352 0.065 -0.2 -0.3 0.4
H13 -0.696 1.254 1.443 -0.2 -0.1 0.0
H14 1.962 0.748 -3.029 0.0 0.0 -0.1
H15 1.088 -0.739 -2.670 0.3 0.4 0.2
H16 2.393 -0.202 -1.603 0.4 -0.2 0.2
H17 0.911 -1.562 -0.507 0.2 0.4 0.3
H18 -0.259 -2.503 1.426 1.7 -0.5 -0.9
H19 -0.862 -0.948 1.804 -117.3 80.1 63.7
H20 2.062 -1.549 1.672 -0.4 0.5 -0.2
H21 1.336 0.075 2.069 -0.3 0.5 0.4

# C[C@H]1C=C[C@H](S)C=C1

atom x y z Fx Fy Fz
C1 1.693 -1.504 -0.755 -40.8 -34.0 -8.9
C2 1.128 -0.194 -0.192 -2.0 -2.2 -0.7
C3 0.212 0.454 -1.183 -0.3 0.2 0.5
C4 -1.060 0.770 -0.935 -0.1 0.5 -0.2
C5 -1.711 0.555 0.392 -0.2 0.0 -0.1
S6 -2.343 2.141 1.070 0.0 0.0 0.0
C7 -0.819 -0.123 1.380 0.2 0.1 0.0
C8 0.451 -0.435 1.121 -0.1 0.0 0.8
H9 2.392 -1.958 -0.053 -1.6 -1.5 -0.1
H10 2.218 -1.326 -1.693 -1.6 -1.4 -0.7
H11 0.804 -2.280 -0.961 45.3 39.1 10.3
H12 1.980 0.476 -0.022 0.6 -0.3 -0.2
H13 0.622 0.655 -2.166 0.2 0.0 -0.5
H14 -1.669 1.232 -1.702 0.3 -0.4 0.3
H15 -2.635 -0.015 0.268 -0.1 -0.1 0.0
H16 -1.142 2.725 1.166 0.1 0.0 0.0
H17 -1.248 -0.334 2.351 0.2 0.0 -0.1
H18 1.044 -0.913 1.893 -0.1 0.1 -0.3

# NC[C@H]1CC[C@H](c2ccco2)CC1

atom x y z Fx Fy Fz
N1 3.154 1.227 2.779 0.2 -0.4 -0.2
C2 2.389 1.801 1.677 -0.2 -0.1 0.4
C3 1.176 1.010 1.192 0.3 0.7 -0.5
C4 0.416 1.802 0.132 0.8 -1.4 1.7
C5 -0.810 1.052 -0.374 62.7 -71.9 97.6
C6 -0.430 -0.326 -0.925 1.0 -1.6 2.2
C7 -1.621 -1.069 -1.416 0.6 0.9 0.9
C8 -1.998 -1.531 -2.635 -0.1 -0.4 -0.9
C9 -3.271 -2.167 -2.456 0.3 0.1 -0.7
C10 -3.568 -2.039 -1.143 -0.5 -0.4 0.8
O11 -2.577 -1.374 -0.489 -0.3 0.1 -0.3
C12 0.337 -1.125 0.134 0.6 -0.4 -0.6
C13 1.556 -0.359 0.637 -0.7 0.2 0.0
H14 2.547 1.046 3.569 0.1 0.1 -0.1
H15 3.553 0.338 2.511 -0.2 0.2 0.1
H16 3.073 1.950 0.838 0.2 -0.1 0.0
H17 2.059 2.795 1.986 0.1 0.0 -0.1
H18 0.505 0.858 2.048 0.0 0.0 0.2
H19 0.121 2.775 0.533 -0.1 0.0 0.1
H20 1.091 2.001 -0.709 0.0 0.1 -0.2
H21 -1.522 0.915 0.444 1.3 -1.3 1.8
H22 -1.259 1.559 -1.056 -66.4 75.8 -102.3
H23 0.224 -0.182 -1.790 0.0 0.0 -0.2
H24 -1.436 -1.432 -3.547 -0.2 0.0 0.3
H25 -3.877 -2.650 -3.202 0.0 0.1 0.0
H26 -4.401 -2.350 -0.540 0.1 0.0 -0.1
H27 0.636 -2.089 -0.282 0.1 -0.2 0.2
H28 -0.336 -1.332 0.969 -0.1 0.1 -0.1
H29 2.068 -0.951 1.398 0.0 0.0 -0.1
H30 2.263 -0.217 -0.188 0.2 0.0 -0.1

# C=CC/C(=N/O)[Si](C)(C)C

atom x y z Fx Fy Fz
C1 2.793 -0.276 -0.416 -0.6 -0.3 -0.1
C2 2.188 -1.462 -0.363 0.2 0.4 0.1
C3 0.800 -1.748 -0.870 0.7 -0.1 -0.1
C4 -0.047 -0.512 -1.022 0.2 -0.9 0.1
N5 -0.217 -0.144 -2.238 -0.7 0.6 0.5
O6 -1.002 1.030 -2.313 0.4 -0.3 0.4
Si7 -0.788 0.384 0.488 -3.4 4.8 4.1
C8 -0.103 2.112 0.618 0.1 -0.4 -0.9
C9 -0.304 -0.601 2.000 -30.5 37.7 67.8
C10 -2.646 0.398 0.342 -0.2 0.4 -0.4
H11 3.801 -0.150 -0.049 0.2 0.0 0.1
H12 2.304 0.591 -0.838 0.0 0.0 0.0
H13 2.723 -2.308 0.053 0.0 0.0 0.0
H14 0.863 -2.257 -1.835 0.0 0.0 0.1
H15 0.310 -2.439 -0.180 -0.2 -0.2 0.2
H16 -1.057 1.177 -3.260 0.0 0.1 -0.5
H17 0.982 2.100 0.719 -0.1 0.1 0.1
H18 -0.515 2.611 1.498 -0.2 -0.2 0.2
H19 -0.362 2.697 -0.263 0.3 -0.1 0.1
H20 -0.707 -1.615 1.973 -2.8 2.2 6.0
H21 0.779 -0.669 2.106 -1.4 2.8 6.1
H22 -0.817 0.028 3.165 37.2 -45.8 -83.9
H23 -2.966 0.973 -0.525 0.2 -0.3 0.1
H24 -3.089 0.841 1.236 0.5 -0.3 -0.2
H25 -3.039 -0.615 0.243 -0.2 -0.2 0.0